## Calculated electron affinities of radicals (isolated molecules, 298.15 K, machine-learned potential, ±2 kJ/mol)

radical: anion | electron affinity (kJ/mol)
- COC(=O)[CH]C=NC[N+](=O)[O-]: COC(=O)[CH-]C=NC[N+](=O)[O-] | 284
- COC(=O)[CH]N=CCC(=O)O: COC(=O)[CH-]N=CCC(=O)O | 251
- COC(=O)CN=C[CH]C(=O)O: COC(=O)CN=C[CH-]C(=O)O | 265
- COC(=O)CN=CCC([O])=O: COC(=O)CN=CCC(=O)[O-] | 363
- COC(=O)[CH]N=CCC(C)(C)C: COC(=O)[CH-]N=CCC(C)(C)C | 168